A distorted molecule: computed positions (Å) and forces (meV/Å, ±9); atoms in the order of the SMILES, hydrogens last

## CP(C)[C@@H](CC=O)Cc1ccc(C#N)cc1

Energy above the relaxed shape: 232 meV

atom x y z Fx Fy Fz
C1 0.562 -2.526 -2.456 -72 -102 -26
P2 -0.673 -1.247 -1.980 582 251 400
C3 -1.188 -1.996 -0.384 -64 -99 -1
C4 0.534 0.052 -1.332 -3573 2331 -3625
C5 1.265 0.642 -2.569 329 -417 703
C6 2.460 1.462 -2.157 29 37 -180
O7 2.843 1.589 -1.019 10 -11 31
C8 -0.287 1.230 -0.691 545 -450 344
C9 -0.516 1.029 0.783 -52 128 11
C10 0.576 0.862 1.639 -6 2 -2
C11 0.389 0.683 3.000 4 -13 20
C12 -0.906 0.671 3.527 3 10 7
C13 -1.106 0.480 4.934 -3 -14 56
N14 -1.265 0.322 6.071 6 11 -62
C15 -2.003 0.852 2.686 -21 -12 9
C16 -1.800 1.032 1.324 3 -2 21
H17 1.324 -2.660 -1.686 -13 -6 -7
H18 0.038 -3.471 -2.596 23 -28 -9
H19 1.044 -2.278 -3.400 5 8 -13
H20 -1.921 -1.371 0.121 5 -1 -5
H21 -1.658 -2.956 -0.600 -9 -15 33
H22 -0.341 -2.156 0.286 -32 -5 -31
H23 1.186 -0.353 -0.683 2300 -1333 2271
H24 1.656 -0.147 -3.219 37 19 -44
H25 0.634 1.261 -3.214 -162 -87 191
H26 3.006 1.951 -2.984 8 21 16
H27 -1.245 1.391 -1.194 123 -206 -108
H28 0.289 2.151 -0.810 5 -23 -5
H29 1.578 0.887 1.230 -5 5 9
H30 1.235 0.556 3.661 -8 0 -8
H31 -3.001 0.849 3.099 5 3 -1
H32 -2.653 1.171 0.672 0 -2 2